Computed reaction thermochemistry (gas phase, 298.15 K, machine-learned potential, ±0.8 kcal/mol)

reaction: ΔH (kcal/mol); Gibbs energy of reaction (kcal/mol)
- COC(=O)c1ccc(CO)nc1 + O[N+](=O)[O-] = COC(=O)c1cnc(CO)cc1[N+](=O)[O-] + O: -21.0; -19.6
- COC(=O)c1ccc(Cc2ccccc2)nc1 + O[N+](=O)[O-] = COC(=O)c1ccc(Cc2ccccc2)nc1[N+](=O)[O-] + O: -24.1; -22.4
- COC(=O)c1ccc(N(C)C)cn1 + ClCl = COC(=O)c1ccc(N(C)C)c(Cl)n1 + Cl: -28.1; -26.8
- COC(=O)c1ccc(N)cn1 + ClCl = Nc1ccc(C(=O)OCCl)nc1 + Cl: -28.4; -27.6
- COC(=O)c1ccc(N)nc1 + O = CO + Nc1ccc(C(=O)O)cn1: 4.8; 3.7
- COC(=O)c1ccc(OC(C)=O)nc1 + ClCl = COC(=O)c1cnc(OC(C)=O)c(Cl)c1 + Cl: -27.1; -26.4
- COC(=O)c1ccc(OC)cn1 + ClCl = COC(=O)c1ccc(OC)c(Cl)n1 + Cl: -29.2; -28.6
- COC(=O)c1ccc(S)nc1 + ClCl = COC(=O)c1cnc(S)cc1Cl + Cl: -24.0; -23.4
- COC(=O)c1ccc(SC)nc1 + O[N+](=O)[O-] = COC(=O)c1ccc(SC)nc1[N+](=O)[O-] + O: -23.7; -22.2
- COC(=O)c1ccc([N+](=O)[O-])cn1 + ClCl = COC(=O)c1ccc([N+](=O)[O-])c(Cl)n1 + Cl: -23.9; -23.3
- COC(=O)c1ccc([N+](=O)[O-])nc1 + O = CO + O=C(O)c1ccc([N+](=O)[O-])nc1: 5.5; 4.3